**Computed conformers (gas phase, atoms numbered as in the SMILES, hydrogens last, ±0.4 kJ/mol)**

C=C(C)CNC(C)=O

conformer: shape | ΔE (kJ/mol)
- 1: C1-C2-C4-N5 118°; C2-C4-N5-C6 104°; C4-N5-C6-C7 -178° | 0.00
- 2: C1-C2-C4-N5 -5°; C2-C4-N5-C6 104°; C4-N5-C6-C7 -176° | 2.10
- 3: C1-C2-C4-N5 112°; C2-C4-N5-C6 -87°; C4-N5-C6-C7 177° | 6.20
- 4: C1-C2-C4-N5 -114°; C2-C4-N5-C6 89°; C4-N5-C6-C7 180° | 6.46
- 5: C1-C2-C4-N5 1°; C2-C4-N5-C6 -81°; C4-N5-C6-C7 -15° | 8.13

19
C=C(C)CNC(C)=O conformer 1, 0.00 kJ/mol
C -0.1067 0.0242 2.8311
C 0.2586 0.3061 1.5791
C 0.2853 1.6989 1.0287
C 0.6873 -0.7891 0.6397
N -0.1758 -0.8921 -0.5224
C 0.1922 -0.4301 -1.7475
C -0.8423 -0.5807 -2.8361
O 1.2840 0.0667 -1.9632
H -0.1080 -0.9933 3.1984
H -0.4013 0.8035 3.5202
H -0.3341 1.7749 0.1344
H -0.0717 2.4185 1.7619
H 1.2982 1.9696 0.7284
H 1.6849 -0.5848 0.2518
H 0.7041 -1.7454 1.1615
H -1.1140 -1.2243 -0.3955
H -0.4189 -1.1922 -3.6293
H -1.0523 0.4023 -3.2509
H -1.7695 -1.0327 -2.4902

19
C=C(C)CNC(C)=O conformer 2, 2.10 kJ/mol
C 1.6398 -0.7201 -0.7112
C 1.3323 0.5491 -0.4483
C 2.3501 1.6490 -0.4637
C -0.0593 1.0049 -0.0927
N -1.0728 -0.0166 -0.1619
C -1.5824 -0.6049 0.9551
C -2.5631 -1.7250 0.7075
O -1.2762 -0.2557 2.0804
H 0.8969 -1.5036 -0.6716
H 2.6544 -1.0036 -0.9523
H 2.4166 2.1227 0.5172
H 3.3343 1.2723 -0.7312
H 2.0717 2.4280 -1.1760
H -0.0663 1.3796 0.9314
H -0.3364 1.8382 -0.7437
H -1.3234 -0.3913 -1.0578
H -3.4870 -1.5005 1.2344
H -2.1517 -2.6384 1.1316
H -2.7776 -1.8840 -0.3473

19
C=C(C)CNC(C)=O conformer 3, 6.20 kJ/mol
C -1.5286 1.9119 0.1962
C -1.0890 0.7912 0.7676
C -0.5327 0.7466 2.1585
C -1.1193 -0.5155 0.0179
N 0.2088 -1.0127 -0.2988
C 0.8495 -0.6324 -1.4372
C 2.2467 -1.1755 -1.6130
O 0.3274 0.0864 -2.2698
H -1.8997 1.9096 -0.8191
H -1.5093 2.8559 0.7240
H 0.4965 0.3822 2.1545
H -0.5391 1.7314 2.6200
H -1.1135 0.0673 2.7860
H -1.6265 -1.2782 0.6114
H -1.6526 -0.3939 -0.9216
H 0.7000 -1.5799 0.3653
H 2.9262 -0.3381 -1.7508
H 2.2716 -1.7768 -2.5188
H 2.5838 -1.7791 -0.7726

19
C=C(C)CNC(C)=O conformer 4, 6.46 kJ/mol
C 1.8230 0.2125 -1.6829
C 0.5085 0.1917 -1.4652
C -0.4249 -0.7313 -2.1884
C -0.1166 1.1158 -0.4526
N -0.6879 0.4101 0.6818
C 0.0562 0.1289 1.7860
C -0.6725 -0.6002 2.8891
O 1.2197 0.4716 1.8919
H 2.2817 -0.4434 -2.4105
H 2.4690 0.8761 -1.1256
H -0.9641 -1.3687 -1.4851
H 0.1128 -1.3736 -2.8819
H -1.1718 -0.1658 -2.7495
H -0.9144 1.6970 -0.9187
H 0.6321 1.8013 -0.0633
H -1.6357 0.0867 0.6416
H -1.5746 -1.1012 2.5435
H 0.0038 -1.3265 3.3298
H -0.9444 0.1191 3.6599

C=CCC(=O)NCC

- 1: C1-C2-C3-C4 -121°; C2-C3-C4-O5 -85°; C3-C4-N6-C7 -171°; C4-N6-C7-C8 78° | 0.00
- 2: C1-C2-C3-C4 -128°; C2-C3-C4-O5 -57°; C3-C4-N6-C7 178°; C4-N6-C7-C8 -82° | 0.14
- 3: C1-C2-C3-C4 126°; C2-C3-C4-O5 64°; C3-C4-N6-C7 178°; C4-N6-C7-C8 -155° | 2.32
- 4: C1-C2-C3-C4 -120°; C2-C3-C4-O5 -89°; C3-C4-N6-C7 -172°; C4-N6-C7-C8 -165° | 2.45
- 5: C1-C2-C3-C4 6°; C2-C3-C4-O5 -94°; C3-C4-N6-C7 -173°; C4-N6-C7-C8 78° | 3.13

19
C=CCC(=O)NCC conformer 1, 0.00 kJ/mol
C 1.0041 -2.8462 -0.2520
C -0.1468 -2.2019 -0.4358
C -0.3533 -1.1275 -1.4616
C -0.7765 0.1618 -0.7786
O -1.9402 0.3960 -0.5020
N 0.2352 1.0167 -0.4803
C 0.0014 2.1939 0.3368
C -0.0919 1.8703 1.8191
H 1.1062 -3.6075 0.5073
H 1.8706 -2.6355 -0.8657
H -1.0029 -2.4319 0.1875
H 0.5574 -0.9854 -2.0445
H -1.1642 -1.3996 -2.1359
H 1.1762 0.6867 -0.5964
H 0.8081 2.8987 0.1409
H -0.9283 2.6415 -0.0072
H -0.2824 2.7749 2.3953
H 0.8345 1.4237 2.1788
H -0.9071 1.1713 1.9943

19
C=CCC(=O)NCC conformer 2, 0.14 kJ/mol
C 1.5403 -3.0323 1.1610
C 1.6742 -1.7122 1.0539
C 0.5675 -0.7362 1.3136
C 0.4153 0.2174 0.1423
O 1.3439 0.9064 -0.2453
N -0.8052 0.2411 -0.4466
C -1.0931 1.1432 -1.5469
C -1.4442 2.5450 -1.0764
H 0.6008 -3.4824 1.4543
H 2.3686 -3.6961 0.9620
H 2.6193 -1.2775 0.7543
H -0.3614 -1.2644 1.5312
H 0.8176 -0.1173 2.1779
H -1.5437 -0.3086 -0.0500
H -0.2068 1.1737 -2.1771
H -1.9068 0.7106 -2.1270
H -0.6162 2.9610 -0.5062
H -1.6375 3.1950 -1.9290
H -2.3325 2.5336 -0.4459

19
C=CCC(=O)NCC conformer 3, 2.32 kJ/mol
C -0.5250 1.0204 3.1373
C -1.2056 0.3007 2.2480
C -1.4493 0.7333 0.8339
C -0.9766 -0.3415 -0.1288
O -1.4892 -1.4473 -0.1529
N 0.0617 0.0016 -0.9284
C 0.6468 -0.9292 -1.8746
C 2.0875 -0.5540 -2.1601
H -0.3706 0.6655 4.1455
H -0.1095 1.9863 2.8804
H -1.6121 -0.6658 2.5190
H -2.5206 0.8496 0.6612
H -0.9647 1.6914 0.6433
H 0.4256 0.9353 -0.8784
H 0.5752 -1.9226 -1.4374
H 0.0649 -0.9434 -2.7983
H 2.5222 -1.2432 -2.8811
H 2.6832 -0.5877 -1.2492
H 2.1561 0.4507 -2.5791

19
C=CCC(=O)NCC conformer 4, 2.45 kJ/mol
C 2.0360 -2.1025 -1.2237
C 1.2555 -2.1448 -0.1452
C -0.2225 -1.8920 -0.1689
C -0.5603 -0.7150 0.7307
O -0.8053 -0.8528 1.9162
N -0.5438 0.4970 0.1201
C -0.6678 1.7266 0.8801
C -0.9928 2.8859 -0.0399
H 1.6268 -1.8988 -2.2050
H 3.0988 -2.2825 -1.1561
H 1.6849 -2.3560 0.8271
H -0.7604 -2.7500 0.2314
H -0.5541 -1.7127 -1.1922
H -0.1736 0.5483 -0.8128
H 0.2530 1.9223 1.4344
H -1.4542 1.5753 1.6157
H -1.0751 3.8076 0.5322
H -0.2100 3.0276 -0.7861
H -1.9352 2.7167 -0.5581

C=CCC(=O)NCCC

- 1: C1-C2-C3-C4 -110°; C2-C3-C4-O5 -149°; C3-C4-N6-C7 179°; C4-N6-C7-C8 83°; N6-C7-C8-C9 -178° | 0.00
- 2: C1-C2-C3-C4 -121°; C2-C3-C4-O5 -88°; C3-C4-N6-C7 -171°; C4-N6-C7-C8 78°; N6-C7-C8-C9 62° | 2.97
- 3: C1-C2-C3-C4 -126°; C2-C3-C4-O5 -59°; C3-C4-N6-C7 178°; C4-N6-C7-C8 -83°; N6-C7-C8-C9 178° | 3.50
- 4: C1-C2-C3-C4 -127°; C2-C3-C4-O5 -58°; C3-C4-N6-C7 179°; C4-N6-C7-C8 -104°; N6-C7-C8-C9 63° | 3.89
- 5: C1-C2-C3-C4 -6°; C2-C3-C4-O5 92°; C3-C4-N6-C7 174°; C4-N6-C7-C8 -79°; N6-C7-C8-C9 -62° | 5.79

C=CCC(=O)NCCN

- 1: C1-C2-C3-C4 -129°; C2-C3-C4-O5 -50°; C3-C4-N6-C7 179°; C4-N6-C7-C8 152°; N6-C7-C8-N9 56° | 0.00
- 2: C1-C2-C3-C4 -121°; C2-C3-C4-O5 -73°; C3-C4-N6-C7 -171°; C4-N6-C7-C8 122°; N6-C7-C8-N9 57° | 0.26
- 3: C1-C2-C3-C4 7°; C2-C3-C4-O5 -82°; C3-C4-N6-C7 -172°; C4-N6-C7-C8 131°; N6-C7-C8-N9 57° | 4.22
- 4: C1-C2-C3-C4 -124°; C2-C3-C4-O5 -69°; C3-C4-N6-C7 -176°; C4-N6-C7-C8 -85°; N6-C7-C8-N9 -60° | 4.59
- 5: C1-C2-C3-C4 11°; C2-C3-C4-O5 -89°; C3-C4-N6-C7 -170°; C4-N6-C7-C8 79°; N6-C7-C8-N9 57° | 5.49

C=CCC(=O)NCCc1ccccc1

- 1: C1-C2-C3-C4 121°; C2-C3-C4-O5 64°; C3-C4-N6-C7 171°; C4-N6-C7-C8 -75°; N6-C7-C8-C9 -59° | 0.00
- 2: C1-C2-C3-C4 -127°; C2-C3-C4-O5 -59°; C3-C4-N6-C7 175°; C4-N6-C7-C8 -78°; N6-C7-C8-C9 -58° | 3.50
- 3: C1-C2-C3-C4 130°; C2-C3-C4-O5 48°; C3-C4-N6-C7 -173°; C4-N6-C7-C8 74°; N6-C7-C8-C9 58° | 3.52
- 4: C1-C2-C3-C4 -122°; C2-C3-C4-O5 -85°; C3-C4-N6-C7 179°; C4-N6-C7-C8 -84°; N6-C7-C8-C9 -59° | 4.58
- 5: C1-C2-C3-C4 -125°; C2-C3-C4-O5 -67°; C3-C4-N6-C7 -175°; C4-N6-C7-C8 78°; N6-C7-C8-C9 -177° | 6.22

C=CCC(=O)NCOC(C)=O

- 1: C1-C2-C3-C4 -129°; C2-C3-C4-O5 -45°; C3-C4-N6-C7 174°; C4-N6-C7-O8 -91°; N6-C7-O8-C9 -68° | 0.00
- 2: C1-C2-C3-C4 -114°; C2-C3-C4-O5 91°; C3-C4-N6-C7 -178°; C4-N6-C7-O8 90°; N6-C7-O8-C9 68° | 3.39
- 3: C1-C2-C3-C4 113°; C2-C3-C4-O5 145°; C3-C4-N6-C7 177°; C4-N6-C7-O8 -87°; N6-C7-O8-C9 -179° | 7.64
- 4: C1-C2-C3-C4 -121°; C2-C3-C4-O5 -89°; C3-C4-N6-C7 -170°; C4-N6-C7-O8 83°; N6-C7-O8-C9 -179° | 11.39
- 5: C1-C2-C3-C4 -128°; C2-C3-C4-O5 -53°; C3-C4-N6-C7 175°; C4-N6-C7-O8 -87°; N6-C7-O8-C9 -180° | 11.91